Computed heats of reaction (gas phase, 298.15 K, from a machine-learned potential, ±0.6 kcal/mol):

reaction                                                                       ΔH (kcal/mol)  ΔG (kcal/mol)
CNC1CCNCC1 + chlorine (ClCl) -> CNC1CCNCC1Cl + hydrogen chloride (Cl)          -32.8          -32.0
CNC1CCNCC1 + chlorine (ClCl) -> ClCNC1CCNCC1 + hydrogen chloride (Cl)          -34.6          -34.0
CNC1CCSC(F)C1 + chlorine (ClCl) -> CNC1(Cl)CCSC(F)C1 + hydrogen chloride (Cl)  -34.6          -33.5
CNC1CCSC(F)C1 + chlorine (ClCl) -> FC1CC(NCCl)CCS1 + hydrogen chloride (Cl)    -34.2          -33.4
CNC1CCSC(F)C1 + hydrogen peroxide (OO) -> CNC1CCS(=O)C(F)C1 + water (O)        -48.6          -47.1
CNC1CCSCC1C + chlorine (ClCl) -> CNC1C(C)CSCC1Cl + hydrogen chloride (Cl)      -30.1          -29.1
CNC1CCSCC1C + chlorine (ClCl) -> CNC1CCSCC1(C)Cl + hydrogen chloride (Cl)      -33.8          -32.5
CNC1CCSCC1C + hydrogen peroxide (OO) -> CNC1CCS(=O)CC1C + water (O)            -52.4          -50.7
CNC1CNC1S + chlorine (ClCl) -> CNC1CNC1(S)Cl + hydrogen chloride (Cl)          -34.8          -33.8
CNC1CNC1S + chlorine (ClCl) -> SC1NCC1NCCl + hydrogen chloride (Cl)            -33.4          -32.7